# Computed geometry (isolated molecules, Å, at the energy minimum)

18
C8H7ClN2
Cl 4.36 1.46 -1.33
H 2.79 1.11 1.04
C -1.41 -0.57 -0.79
C 0.80 0.18 -1.27
N 2.28 0.85 0.21
H -2.24 -0.12 2.46
H -3.29 -0.55 1.11
H -0.59 -0.45 -2.79
C -2.31 -0.72 1.55
C 0.01 0.11 1.05
H -2.25 -1.77 1.84
C 0.99 0.37 0.11
C -0.43 -0.30 -1.73
H -2.37 -0.94 -1.13
H 0.17 0.27 2.11
C -1.21 -0.37 0.59
C 2.77 0.91 -1.06
N 1.94 0.53 -1.98
SMILES: Cc1ccc2nc(Cl)[nH]c2c1

28
C10H9N5O2S2
H -2.45 2.50 1.33
N 2.30 0.43 -0.31
H 0.28 -0.23 1.88
N -1.62 -2.58 -0.65
C 1.31 -0.43 -0.81
H -2.88 -2.98 0.91
C -0.00 -1.93 -2.32
C 0.72 2.34 0.77
H -1.31 -3.22 -3.05
O 1.60 2.42 -1.60
C -0.22 -0.88 1.18
H 1.45 2.63 2.82
H 0.05 -3.05 -4.01
H 2.87 0.11 0.46
C -2.00 -2.42 0.59
N -0.67 2.62 2.51
S 2.06 2.06 -0.29
O 3.22 2.60 0.32
N -0.58 2.30 0.32
C -0.51 -1.87 -1.03
C 0.64 2.53 2.13
C -1.33 -1.58 1.54
H -0.85 2.20 -0.64
C 0.24 -1.01 -0.16
C -1.37 2.48 1.40
N -0.58 -2.60 -3.37
S 1.38 -0.93 -2.46
H -1.73 -1.51 2.54
SMILES: Nc1sc(NS(=O)(=O)c2cnc[nH]2)c2cccnc12

41
C13H23FN2OS
N 2.15 -1.58 3.88
H -4.36 1.09 -0.93
H 2.27 -3.42 -0.02
F 2.33 -0.30 -0.60
H -0.98 -0.29 -0.43
H -3.96 -0.60 -3.01
C 1.59 -0.54 0.61
S 3.87 0.68 1.57
H -4.31 1.09 -3.36
C -2.20 0.65 -3.46
C 0.60 0.60 0.72
H -2.24 2.80 -3.39
C -1.34 1.83 -0.29
H 0.14 0.68 -1.37
C -1.80 1.98 -2.82
H -3.03 -0.05 -0.85
H 3.98 -1.94 0.59
N 1.01 -1.82 0.61
H 4.39 0.51 2.79
H 3.71 -2.52 2.24
H -0.74 2.74 -0.27
H -1.53 -0.14 -3.13
C -3.60 0.42 -2.88
C -0.40 0.63 -0.42
C 3.24 -2.06 1.38
H -2.92 2.90 -1.22
O 1.52 -1.27 5.09
C 2.04 -0.61 3.07
H 0.06 0.50 1.67
H -1.85 1.77 0.68
C 2.03 -2.85 0.87
C 2.67 -0.68 1.71
H 1.16 1.53 0.75
H -0.72 2.14 -2.82
H 1.66 -2.07 5.61
C -3.42 0.80 -1.41
H 1.65 -3.54 1.63
H -2.19 0.68 -4.55
H 0.41 -2.00 -0.18
C -2.39 1.96 -1.40
H 1.51 0.30 3.36
SMILES: O/N=C/[C@@]1(S)CCN[C@@]1(F)CCCC1CCCC1

41
C13H23FN2OS
H 1.77 0.87 0.71
H -2.20 -4.78 2.67
H -0.79 3.37 0.31
H 1.24 -1.16 0.46
C 0.24 -1.22 0.90
H 2.79 3.30 0.40
H -1.17 -5.64 0.33
C -0.78 -4.88 1.00
C -1.87 -4.19 1.82
H -0.79 -3.35 -0.52
C 0.49 1.43 -0.79
H -1.97 -2.02 2.09
H 0.83 -3.95 -0.19
H -1.06 1.28 0.65
H -1.00 -2.82 3.30
H -0.60 -1.17 -1.09
C 2.52 2.55 -0.34
H 0.24 -0.56 1.77
S -0.45 2.59 -3.10
H 0.87 -2.93 1.98
C -0.12 -3.71 0.27
H -1.78 -1.01 0.19
H -0.05 -5.35 1.66
C 1.89 3.16 -1.60
O 0.05 5.50 -1.93
H -0.70 3.90 -3.27
C -1.26 -2.83 2.24
F 1.01 0.54 -1.79
N 1.46 1.69 0.20
H -0.18 6.44 -1.89
H -2.75 -4.02 1.19
C -0.35 3.75 -0.60
C 0.40 2.80 -1.50
H 3.42 1.98 -0.59
N -0.53 5.01 -0.74
C -0.78 -0.71 -0.12
C 0.01 -2.65 1.37
C -0.80 0.81 -0.30
H 2.04 4.24 -1.67
H -1.59 1.06 -1.01
H 2.29 2.70 -2.50
SMILES: O/N=C\[C@@]1(S)CCN[C@@]1(F)CCCC1CCCC1

41
C13H23FN2OS
H 3.48 4.63 0.96
H -5.66 -0.59 -2.00
C 2.72 3.36 -0.68
H -1.98 0.40 -1.69
H 3.74 2.35 1.78
H 1.99 3.85 -1.32
S -3.11 -1.26 1.11
H -4.38 -1.30 0.67
C -0.85 -1.62 -0.39
C 2.04 0.25 1.43
C 2.71 2.70 1.67
H 1.75 -0.81 -0.43
F -0.33 -1.36 -1.69
H 1.66 0.21 2.46
C 1.35 -0.82 0.59
H -1.56 -4.69 -0.91
H 3.70 3.52 -1.13
C -2.39 -1.48 -0.57
H -3.78 -3.11 -1.04
C 1.91 1.66 0.89
H -2.30 -4.10 0.59
H -0.18 -3.14 0.80
H -0.59 -0.72 1.54
O -4.88 -0.95 -1.56
H -2.46 -2.87 -2.19
C 2.43 1.85 -0.54
N -3.89 -0.01 -1.92
H 2.32 2.90 2.67
N -0.63 -2.98 -0.08
H 1.73 1.49 -1.29
C -1.82 -3.79 -0.34
C -0.16 -0.63 0.53
H 1.74 4.47 0.92
H 0.86 1.97 0.93
C -2.75 -0.31 -1.43
C -2.73 -2.86 -1.14
H 3.35 1.27 -0.65
H 3.11 0.01 1.49
H 1.58 -1.80 1.00
C 2.67 3.93 0.76
H -0.41 0.37 0.18
SMILES: O/N=C\[C@@]1(S)CCN[C@]1(F)CCCC1CCCC1

46
C20H23NOS
H 2.13 2.93 0.63
H 0.22 4.54 -4.72
C -0.99 1.59 -2.51
C -0.13 3.72 -4.10
H -2.42 -2.37 1.67
H 2.94 4.74 -0.84
C 0.27 -1.96 0.86
H -1.50 -1.45 3.67
C 2.13 4.12 -1.18
H -0.24 -1.86 4.82
H 1.40 -0.37 -1.48
H -2.32 1.14 -4.11
C -1.13 2.89 -4.55
H -1.57 -5.00 3.00
H -0.82 0.97 -0.07
C -1.70 -3.92 3.05
C 0.04 -0.63 1.61
C 0.85 0.47 0.95
C 0.44 -0.78 3.07
O 2.04 0.60 1.14
H 0.50 -3.72 3.57
C -0.34 -3.18 3.12
C 1.54 4.34 -2.40
C -0.47 -1.80 3.75
N 0.12 1.27 0.11
H 1.93 -2.07 -1.61
H -2.44 -3.68 3.81
C 0.63 2.28 -0.73
H 1.88 5.14 -3.04
C 0.03 2.45 -2.02
C -1.55 1.81 -3.74
H 1.49 -1.09 3.13
H 0.08 -4.06 1.18
C -0.36 -3.14 1.57
C 1.67 3.09 -0.33
H -2.35 -3.95 0.87
S -0.35 -1.94 -0.85
C 1.10 -1.38 -1.76
C -1.89 -3.33 1.63
H -1.31 0.73 -1.94
H 1.35 -2.11 0.80
H -1.58 3.05 -5.51
H -1.02 -0.39 1.55
C 0.48 3.51 -2.84
H 0.37 0.19 3.57
H 0.82 -1.38 -2.82
SMILES: CS[C@@H]1[C@@H]2CC[C@@H]2CC[C@H]1C(=O)Nc1cccc2ccccc12